Isomers, calculated (isolated molecules, 298.15 K)

C12H19N3O (±0.011 eV):

isomer: enthalpy above the lowest of these (eV)
NN[C@@H]1COCC[C@@H]1NCc1ccccc1: 0.020
NN[C@@H]1COCC[C@H]1NCc1ccccc1: 0.000

C10H10O3 (±0.01 eV):

C#CC/C(=C/C=C)C(=O)OC(C)=O: 0.042
C#CC/C(=C\C=C)C(=O)OC(C)=O: 0.000

C5H8ClNO2 (±0.008 eV):

NC(=O)[C@@H]1CO[C@H](Cl)C1: 0.088
NC(=O)[C@@H]1CO[C@@H](Cl)C1: 0.000

C5H4ClF3O2 (±0.02 eV):

O=C1O[C@@H](Cl)C[C@@H]1C(F)(F)F: 0.000
O=C[C@@H](Cl)/C=C\OC(F)(F)F: 1.433
O=C1O[C@@H](C(F)(F)F)C[C@@H]1Cl: 0.169
O=C(CCl)C(=O)CC(F)(F)F: 0.810
O=C(CCl)CC(=O)C(F)(F)F: 0.932
O=C(/C=C/Cl)COC(F)(F)F: 1.225
O=C=C(CCl)COC(F)(F)F: 1.348
O=C(/C=C(\O)Cl)CC(F)(F)F: 0.451

C3H6O2SSi (±0.014 eV):

O=C(O)C(=S)C[SiH3]: 0.000
CSC(=O)C(=O)[SiH3]: 0.546

C8H11NO (±0.009 eV):

C=C/C=C(\N)C(=O)CC=C: 0.000
C=C/C=C(/N)C(=O)CC=C: 0.219

C12H16N6O3S (±0.04 eV):

CC(=O)[C@@H](Cc1nc[nH]c1C(N)=O)C[C@@H](O)Cc1nnns1: 0.593
CC(C)(CC(N)=O)c1cnc(NS(=O)(=O)c2cnc[nH]2)cn1: 0.000
O=C(Nc1cnc[nH]1)C1(S(=O)(=O)Nc2ccn[nH]2)CCCC1: 0.551

C17H15N5 (±0.014 eV):

C(=N\c1cccc2ccncc12)/[C@@H]1CCc2ncnnc2C1: 0.000
C(=N/c1cccc2ccncc12)/[C@@H]1CCc2ncnnc2C1: 0.091